Reaction enthalpies from bond strengths (computed, isolated molecules, 298.15 K, bond dissociation enthalpies in kJ/mol, from a machine-learned potential, ±1.9 kJ/mol)

O=C(NBr)NCCl + F → FNBr + O=CNCCl; broken N-C in O=C(NBr)NCCl 350.5, F-H in F 570.3; formed N-F in FNBr 254.5, C-H in O=CNCCl 394.3; ΔH 920.8 - 648.8 = 272.0 kJ/mol